Calculated positions (Å), relaxed molecules. Atoms in the order of the SMILES, hydrogens last

**CC(=O)COC(=O)OC[Si](C)(C)C**

Bonds of each atom but hydrogen, with their lengths:
C1: C2 1.503, H14 1.085, H15 1.090, H16 1.090
C2: C1 1.503, O3 1.207, C4 1.519
O3: C2 1.207
C4: C2 1.519, O5 1.412, H17 1.090, H18 1.089
O5: C4 1.412, C6 1.342
C6: O5 1.342, O7 1.205, O8 1.320
O7: C6 1.205
O8: C6 1.320, C9 1.453
C9: O8 1.453, Si10 1.897, H19 1.090, H20 1.090
Si10: C9 1.897, C11 1.860, C12 1.867, C13 1.865
C11: Si10 1.860, H21 1.091, H22 1.090, H23 1.092
C12: Si10 1.867, H24 1.091, H25 1.091, H26 1.091
C13: Si10 1.865, H27 1.090, H28 1.091, H29 1.092

atom x y z
C1 -0.957 2.653 3.539
C2 -0.103 1.725 2.721
O3 -0.332 0.546 2.601
C4 1.085 2.379 2.036
O5 1.722 1.508 1.125
C6 0.989 1.267 0.027
O7 -0.049 1.818 -0.241
O8 1.619 0.358 -0.693
C9 0.939 -0.056 -1.909
Si10 -0.130 -1.593 -1.603
C11 -1.418 -1.219 -0.315
C12 -0.914 -2.018 -3.243
C13 0.997 -2.963 -1.029
H14 -1.586 2.079 4.212
H15 -0.349 3.363 4.100
H16 -1.587 3.225 2.858
H17 1.834 2.623 2.790
H18 0.762 3.296 1.545
H19 0.357 0.782 -2.293
H20 1.743 -0.269 -2.613
H21 -2.048 -0.383 -0.624
H22 -0.968 -0.954 0.642
H23 -2.058 -2.090 -0.158
H24 -1.561 -1.212 -3.593
H25 -1.525 -2.918 -3.155
H26 -0.162 -2.204 -4.011
H27 0.431 -3.867 -0.805
H28 1.528 -2.666 -0.124
H29 1.741 -3.213 -1.788

**CSCSSCC(F)F**

Bonds of each atom but hydrogen, with their lengths:
C1: S2 1.799, H10 1.089, H11 1.088, H12 1.087
S2: C1 1.799, C3 1.795
C3: S2 1.795, S4 1.818, H13 1.091, H14 1.088
S4: C3 1.818, S5 2.032
S5: S4 2.032, C6 1.811
C6: S5 1.811, C7 1.505, H15 1.086, H16 1.091
C7: C6 1.505, F8 1.356, F9 1.363, H17 1.088
F8: C7 1.356
F9: C7 1.363

atom x y z
C1 -1.355 1.253 -1.611
S2 0.352 0.870 -2.029
C3 1.185 1.823 -0.756
S4 0.928 1.296 0.965
S5 1.881 -0.497 1.031
C6 0.560 -1.670 0.632
C7 -0.443 -1.805 1.746
F8 0.114 -2.425 2.815
F9 -1.472 -2.592 1.321
H10 -1.549 2.319 -1.720
H11 -1.581 0.935 -0.595
H12 -1.983 0.702 -2.307
H13 0.858 2.864 -0.783
H14 2.249 1.780 -0.977
H15 0.068 -1.361 -0.286
H16 1.045 -2.635 0.477
H17 -0.857 -0.855 2.078

**CC(=O)O/C=C\c1ccc(N)cc1**

Bonds of each atom but hydrogen, with their lengths:
C1: C2 1.498, H14 1.085, H15 1.088, H16 1.087
C2: C1 1.498, O3 1.199, O4 1.363
O3: C2 1.199
O4: C2 1.363, C5 1.381
C5: O4 1.381, C6 1.336, H17 1.079
C6: C5 1.336, C7 1.461, H18 1.083
C7: C6 1.461, C8 1.399, C13 1.402
C8: C7 1.399, C9 1.386, H19 1.083
C9: C8 1.386, C10 1.395, H20 1.083
C10: C9 1.395, N11 1.395, C12 1.397
N11: C10 1.395, H21 1.007, H22 1.006
C12: C10 1.397, C13 1.385, H23 1.083
C13: C7 1.402, C12 1.385, H24 1.077

C5=C6 Z: O4 and C7 on the same side

atom x y z
C1 3.316 1.019 -2.371
C2 3.407 0.913 -0.880
O3 4.381 1.121 -0.213
O4 2.200 0.542 -0.366
C5 2.120 0.406 1.006
C6 0.979 0.073 1.615
C7 -0.346 -0.207 1.068
C8 -1.370 -0.531 1.965
C9 -2.657 -0.814 1.537
C10 -2.970 -0.781 0.178
N11 -4.246 -1.122 -0.271
C12 -1.957 -0.460 -0.729
C13 -0.672 -0.178 -0.295
H14 4.289 1.280 -2.773
H15 2.976 0.073 -2.786
H16 2.585 1.780 -2.634
H17 3.044 0.587 1.532
H18 1.063 0.000 2.692
H19 -1.150 -0.561 3.025
H20 -3.425 -1.067 2.258
H21 -4.976 -0.980 0.408
H22 -4.493 -0.722 -1.160
H23 -2.181 -0.438 -1.788
H24 0.085 0.068 -1.021

**C#CCC(=O)/C(=C/C=C)C(=O)OC**

Bonds of each atom but hydrogen, with their lengths:
C1: C2 1.205, H14 1.062
C2: C1 1.205, C3 1.458
C3: C2 1.458, C4 1.526, H15 1.091, H16 1.088
C4: C3 1.526, O5 1.212, C6 1.497
O5: C4 1.212
C6: C4 1.497, C7 1.349, C10 1.487
C7: C6 1.349, C8 1.447, H17 1.085
C8: C7 1.447, C9 1.340, H18 1.080
C9: C8 1.340, H19 1.080, H20 1.082
C10: C6 1.487, O11 1.206, O12 1.343
O11: C10 1.206
O12: C10 1.343, C13 1.433
C13: O12 1.433, H21 1.084, H22 1.086, H23 1.087

C6=C7 Z: C10 and C8 on the same side

atom x y z
C1 3.137 -0.560 -0.213
C2 2.577 0.401 0.251
C3 1.852 1.526 0.829
C4 0.470 1.153 1.359
O5 0.090 1.632 2.405
C6 -0.372 0.168 0.609
C7 -1.341 -0.465 1.302
C8 -2.280 -1.450 0.810
C9 -3.203 -1.978 1.625
C10 -0.152 -0.093 -0.838
O11 -0.313 -1.149 -1.397
O12 0.223 1.028 -1.475
C13 0.536 0.844 -2.861
H14 3.635 -1.407 -0.616
H15 1.720 2.304 0.075
H16 2.398 1.956 1.666
H17 -1.434 -0.185 2.346
H18 -2.214 -1.755 -0.224
H19 -3.913 -2.711 1.270
H20 -3.264 -1.686 2.665
H21 0.816 1.824 -3.229
H22 -0.329 0.464 -3.396
H23 1.361 0.143 -2.961